Effects of one substituent (calculated, gas phase, 298.15 K, from a machine-learned potential, ±0.02 eV)

**Bond dissociation enthalpy**

substituent  molecule                    product                          bond dissociation enthalpy (eV)
nitro        CC(=O)OC(CCCO)[N+](=O)[O-]  C[C]=O + [O]C(CCCO)[N+](=O)[O-]  4.251
hydroxy      CC(=O)OC(O)CCCO             C[C]=O + [O]C(O)CCCO             4.295
H            CC(=O)OCCCCO                C[C]=O + [O]CCCCO                4.302
cyclopropyl  CC(=O)OC(CCCO)C1CC1         C[C]=O + [O]C(CCCO)C1CC1         4.346
carboxy      CC(=O)OC(CCCO)C(=O)O        C[C]=O + [O]C(CCCO)C(=O)O        4.377

substituent                molecule                        product                                bond dissociation enthalpy (eV)
amino                      C#CCCC(=O)NCN                   C#CC[CH2] + NCN[C]=O                   3.831
H                          C#CCCC(=O)NC                    C#CC[CH2] + CN[C]=O                    3.838
isopropyl                  C#CCCC(=O)NCC(C)C               C#CC[CH2] + CC(C)CN[C]=O               3.865
4-(trifluoromethyl)phenyl  C#CCCC(=O)NCc1ccc(C(F)(F)F)cc1  C#CC[CH2] + O=[C]NCc1ccc(C(F)(F)F)cc1  3.919
dihydroxyboryl             C#CCCC(=O)NCB(O)O               C#CC[CH2] + O=[C]NCB(O)O               3.935

**Deprotonation enthalpy**

substituent      molecule                    product                         deprotonation enthalpy (eV)
nitro            NC(C[N+](=O)[O-])CC(F)(F)F  NC([CH-][N+](=O)[O-])CC(F)(F)F  14.921
carboxy          NC(CC(=O)O)CC(F)(F)F        NC([CH-]C(=O)O)CC(F)(F)F        15.512
methylsulfonyl   CS(=O)(=O)CC(N)CC(F)(F)F    CS(=O)(=O)[CH-]C(N)CC(F)(F)F    15.513
methoxycarbonyl  COC(=O)CC(N)CC(F)(F)F       COC(=O)[CH-]C(N)CC(F)(F)F       15.660
cyano            N#CCC(N)CC(F)(F)F           N#C[CH-]C(N)CC(F)(F)F           15.741